Calculated bonds broken and formed (gas phase, 298.15 K, bond dissociation enthalpies in kcal/mol, ±0.5 kcal/mol)

O=C(C=CCS)CCl + methane (C) -> CC=CC(=O)CCl + methanethiol (CS); broken C-C in O=C(C=CCS)CCl 95.9, C-H in methane (C) 104.7; formed C-C in CC=CC(=O)CCl 103.2, C-H in methanethiol (CS) 94.8; ΔH 200.6 - 198.0 = 2.6 kcal/mol